Computed positions (Å), molecules relaxed and distorted. Atoms in the order of the SMILES, hydrogens last

Cc1ccc([C@@H](C=O)CC(C)C)cc1

0.963 eV higher:
C1: at (-4.483, -0.142, -0.887)
C2: at (-3.135, -0.037, -0.278)
C3: at (-2.468, 1.187, -0.216)
C4: at (-1.194, 1.299, 0.298)
C5: at (-0.463, 0.226, 0.817)
C6: at (0.877, 0.289, 1.360)
C7: at (0.866, -0.165, 2.788)
O8: at (1.453, -1.073, 3.264)
C9: at (1.937, -0.523, 0.579)
C10: at (2.014, -0.133, -0.872)
C11: at (2.469, 1.347, -1.035)
C12: at (3.048, -1.038, -1.570)
C13: at (-1.155, -1.116, 0.754)
C14: at (-2.397, -1.137, 0.202)
H15: at (-5.039, -0.999, -0.368)
H16: at (-4.407, -0.344, -1.932)
H17: at (-5.061, 0.732, -0.723)
H18: at (-2.959, 2.083, -0.525)
H19: at (-0.682, 2.273, 0.344)
H20: at (1.168, 1.359, 1.375)
H21: at (0.110, 0.428, 3.449)
H22: at (2.894, -0.445, 1.063)
H23: at (1.631, -1.525, 0.644)
H24: at (1.114, -0.221, -1.364)
H25: at (2.620, 1.632, -2.079)
H26: at (3.407, 1.551, -0.556)
H27: at (1.735, 2.078, -0.622)
H28: at (3.127, -0.796, -2.658)
H29: at (2.745, -2.065, -1.465)
H30: at (4.015, -0.930, -1.117)
H31: at (-0.676, -1.938, 1.081)
H32: at (-2.953, -2.132, 0.195)

Relaxed:
C1: at (-4.492, -0.154, -0.858)
C2: at (-3.116, -0.032, -0.268)
C3: at (-2.471, 1.201, -0.202)
C4: at (-1.189, 1.312, 0.325)
C5: at (-0.513, 0.190, 0.797)
C6: at (0.883, 0.293, 1.372)
C7: at (0.825, -0.151, 2.819)
O8: at (1.466, -1.061, 3.285)
C9: at (1.924, -0.495, 0.582)
C10: at (2.045, -0.090, -0.885)
C11: at (2.475, 1.363, -1.044)
C12: at (3.034, -1.013, -1.588)
C13: at (-1.158, -1.045, 0.739)
C14: at (-2.440, -1.153, 0.214)
H15: at (-5.033, -0.991, -0.419)
H16: at (-4.439, -0.324, -1.934)
H17: at (-5.071, 0.752, -0.695)
H18: at (-2.979, 2.088, -0.561)
H19: at (-0.710, 2.282, 0.370)
H20: at (1.150, 1.354, 1.402)
H21: at (0.116, 0.417, 3.448)
H22: at (2.894, -0.382, 1.072)
H23: at (1.677, -1.556, 0.648)
H24: at (1.065, -0.214, -1.356)
H25: at (2.613, 1.612, -2.096)
H26: at (3.422, 1.539, -0.532)
H27: at (1.738, 2.056, -0.639)
H28: at (3.112, -0.773, -2.648)
H29: at (2.730, -2.056, -1.498)
H30: at (4.027, -0.914, -1.148)
H31: at (-0.658, -1.930, 1.114)
H32: at (-2.926, -2.119, 0.187)

N#CCC(=S)OCCl

Relaxed:
N1: at (-0.994, -2.085, 2.234)
C2: at (-0.641, -1.020, 1.957)
C3: at (-0.213, 0.336, 1.609)
C4: at (-0.275, 0.586, 0.119)
S5: at (-1.035, 1.842, -0.559)
O6: at (0.416, -0.376, -0.511)
C7: at (0.527, -0.316, -1.914)
Cl8: at (1.838, 0.768, -2.401)
H9: at (-0.837, 1.062, 2.120)
H10: at (0.821, 0.468, 1.935)
H11: at (0.784, -1.317, -2.233)
H12: at (-0.393, 0.051, -2.356)

3.102 eV higher:
N1: at (-1.076, -2.176, 2.370)
C2: at (-0.638, -0.985, 1.965)
C3: at (-0.024, 0.425, 1.564)
C4: at (-0.220, 0.565, 0.063)
S5: at (-1.121, 1.955, -0.517)
O6: at (0.443, -0.391, -0.508)
C7: at (0.644, -0.415, -1.842)
Cl8: at (2.057, 0.910, -2.385)
H9: at (-0.741, 1.039, 2.153)
H10: at (0.856, 0.418, 2.088)
H11: at (0.872, -1.400, -1.973)
H12: at (-0.312, -0.021, -2.471)